Relaxed molecules, computed positions (Å). Atoms in the order of the SMILES, hydrogens last

# O=C(O)N(O)Br

Bonds of each atom but hydrogen, with their lengths:
O1: C2 1.202
C2: O1 1.202, O3 1.325, N4 1.429
O3: C2 1.325, H7 0.964
N4: C2 1.429, O5 1.378, Br6 1.934
O5: N4 1.378, H8 0.975
Br6: N4 1.934

Angles: O1–C2–O3 126°, O1–C2–N4 123°, O3–C2–N4 111°, C2–N4–O5 109°, C2–N4–Br6 107°, O5–N4–Br6 110°

atom x y z
O1 0.144 -1.020 -1.046
C2 -0.173 -0.518 -0.001
O3 -1.138 -0.932 0.807
N4 0.532 0.585 0.571
O5 1.575 0.933 -0.260
Br6 -0.719 2.055 0.691
H7 -1.566 -1.678 0.371
H8 1.344 0.573 -1.136

# CCC[C@H](C=O)c1ccc(C#N)cc1

Bonds of each atom but hydrogen, with their lengths:
C1: C2 1.522, H15 1.090, H16 1.089, H17 1.089
C2: C1 1.522, C3 1.522, H18 1.092, H19 1.094
C3: C2 1.522, C4 1.525, H20 1.091, H21 1.092
C4: C3 1.525, C5 1.516, C7 1.511, H22 1.097
C5: C4 1.516, O6 1.205, H23 1.104
O6: C5 1.205
C7: C4 1.511, C8 1.398, C14 1.394
C8: C7 1.398, C9 1.385, H24 1.083
C9: C8 1.385, C10 1.397, H25 1.080
C10: C9 1.397, C11 1.434, C13 1.394
C11: C10 1.434, N12 1.158
N12: C11 1.158
C13: C10 1.394, C14 1.388, H26 1.081
C14: C7 1.394, C13 1.388, H27 1.081

Angles: C1–C2–C3 112°, C2–C3–C4 113°, C3–C4–C5 112°, C3–C4–C7 113°, C5–C4–C7 108°, C4–C5–O6 124°, C4–C7–C8 120°, C4–C7–C14 121°, C8–C7–C14 119°, C7–C8–C9 121°, C8–C9–C10 120°, C9–C10–C11 120°, C9–C10–C13 120°, C11–C10–C13 120°, C10–C11–N12 180°, C10–C13–C14 120°, C7–C14–C13 121°

atom x y z
C1 3.427 -0.668 0.937
C2 1.907 -0.717 1.002
C3 1.308 -1.391 -0.224
C4 -0.214 -1.474 -0.172
C5 -0.783 -2.259 -1.338
O6 -0.128 -2.687 -2.254
C7 -0.885 -0.120 -0.147
C8 -0.778 0.728 -1.253
C9 -1.381 1.975 -1.251
C10 -2.107 2.391 -0.132
C11 -2.738 3.679 -0.127
N12 -3.250 4.718 -0.125
C13 -2.223 1.554 0.977
C14 -1.615 0.306 0.961
H15 3.846 -1.672 0.872
H16 3.757 -0.114 0.059
H17 3.847 -0.184 1.817
H18 1.509 0.295 1.096
H19 1.594 -1.258 1.900
H20 1.706 -2.402 -0.328
H21 1.606 -0.856 -1.128
H22 -0.522 -2.010 0.734
H23 -1.877 -2.406 -1.310
H24 -0.220 0.406 -2.123
H25 -1.299 2.628 -2.107
H26 -2.786 1.882 1.839
H27 -1.705 -0.342 1.822